**Geometry (computed, gas phase, Å, at the energy minimum)**

29
C10H12N6O
H -1.73 0.74 1.80
H 0.25 1.82 -3.70
H -1.88 2.88 -2.89
N 2.31 -0.85 -1.99
C -1.24 2.32 -2.23
N -0.27 -1.51 1.90
C -0.83 -0.65 2.96
H 2.14 0.10 0.33
H 3.11 -1.25 -2.46
H -1.10 -1.31 3.78
C -0.08 1.72 -2.68
N -1.96 0.14 2.58
N 0.72 -2.19 0.07
N -0.81 1.50 -0.02
N 0.01 -3.26 0.59
O 2.59 1.03 -3.22
C 0.53 -1.16 0.87
H -2.47 2.62 -0.48
C 0.31 0.92 -0.46
C -1.57 2.17 -0.88
C 0.71 0.98 -1.80
H 1.04 0.80 1.52
C 1.10 0.20 0.62
H -1.19 -3.41 2.32
H 1.72 -1.46 -1.43
H -0.03 0.00 3.30
H -2.74 -0.45 2.31
C -0.57 -2.82 1.67
C 1.96 0.39 -2.39
SMILES: NCn1cnnc1Cc1ncccc1C(N)=O